## Bond dissociation enthalpy by substituent, computed (gas phase, 298.15 K, from a machine-learned potential, ±0.5 kcal/mol)

substituent: molecule; product; bond dissociation enthalpy (kcal/mol)
dimethylamino: CN(C)CCCCS; CN(C)CC[CH]CS + [H]; 96.6
cyclopropyl: SCCCCC1CC1; SC[CH]CCC1CC1 + [H]; 97.5
aminomethyl: NCCCCCS; NCCC[CH]CS + [H]; 97.8
carboxy: O=C(O)CCCCS; O=C(O)CC[CH]CS + [H]; 97.8
methyl: CCCCCS; CCC[CH]CS + [H]; 97.9